Calculated bond dissociation enthalpy by substituent (isolated molecules, 298.15 K, from a machine-learned potential, ±0.6 kcal/mol)

{"substituent": "H", "molecule": "OCCCc1ccccc1", "product": "[CH2]CCO + [c]1ccccc1", "bond_dissociation_enthalpy_kcal_per_mol": 103.1}
{"substituent": "dimethylamino", "molecule": "CN(C)c1cccc(CCCO)c1", "product": "CN(C)c1c[c]ccc1 + [CH2]CCO", "bond_dissociation_enthalpy_kcal_per_mol": 103.2}
{"substituent": "tert-butyl", "molecule": "CC(C)(C)c1cccc(CCCO)c1", "product": "CC(C)(C)c1c[c]ccc1 + [CH2]CCO", "bond_dissociation_enthalpy_kcal_per_mol": 103.3}
{"substituent": "ethyl", "molecule": "CCc1cccc(CCCO)c1", "product": "CCc1c[c]ccc1 + [CH2]CCO", "bond_dissociation_enthalpy_kcal_per_mol": 103.4}
{"substituent": "amino", "molecule": "Nc1cccc(CCCO)c1", "product": "Nc1c[c]ccc1 + [CH2]CCO", "bond_dissociation_enthalpy_kcal_per_mol": 103.5}
{"substituent": "methylthio", "molecule": "CSc1cccc(CCCO)c1", "product": "CSc1c[c]ccc1 + [CH2]CCO", "bond_dissociation_enthalpy_kcal_per_mol": 103.6}
{"substituent": "benzyl", "molecule": "OCCCc1cccc(Cc2ccccc2)c1", "product": "[CH2]CCO + [c]1cccc(Cc2ccccc2)c1", "bond_dissociation_enthalpy_kcal_per_mol": 103.6}
{"substituent": "mercapto", "molecule": "OCCCc1cccc(S)c1", "product": "[CH2]CCO + Sc1c[c]ccc1", "bond_dissociation_enthalpy_kcal_per_mol": 103.8}
{"substituent": "methoxycarbonyl", "molecule": "COC(=O)c1cccc(CCCO)c1", "product": "COC(=O)c1c[c]ccc1 + [CH2]CCO", "bond_dissociation_enthalpy_kcal_per_mol": 104.0}
{"substituent": "formyl", "molecule": "O=Cc1cccc(CCCO)c1", "product": "O=Cc1c[c]ccc1 + [CH2]CCO", "bond_dissociation_enthalpy_kcal_per_mol": 104.1}
{"substituent": "cyano", "molecule": "N#Cc1cccc(CCCO)c1", "product": "N#Cc1c[c]ccc1 + [CH2]CCO", "bond_dissociation_enthalpy_kcal_per_mol": 104.9}
{"substituent": "methylsulfonyl", "molecule": "CS(=O)(=O)c1cccc(CCCO)c1", "product": "CS(=O)(=O)c1c[c]ccc1 + [CH2]CCO", "bond_dissociation_enthalpy_kcal_per_mol": 105.3}